# Geometry (computed, gas phase, Å, at the energy minimum)

21
C5H13PS2
P -0.83 -1.54 -1.47
H 3.01 0.84 -0.05
H -2.56 -0.61 -2.88
C 0.69 0.92 2.84
H -2.83 -1.58 -0.12
H -1.86 -0.14 0.28
H 0.90 1.96 3.07
C 0.76 -0.73 -1.01
H 1.46 -0.85 -1.84
C 2.12 1.15 0.50
S 2.09 0.16 2.01
S 0.66 1.02 -0.56
H -0.20 0.85 2.22
C -1.55 -0.29 -2.60
H -0.96 -0.23 -3.51
H 2.22 2.20 0.75
H 1.15 -1.27 -0.15
C -1.82 -1.20 0.04
H -1.38 -1.75 0.88
H -1.61 0.70 -2.15
H 0.54 0.37 3.76

Structure: CSCSCP(C)C

25
C9H14N2
H -1.96 1.78 1.05
H 1.92 0.18 3.52
H -1.40 -2.47 -2.19
H 0.83 -3.48 -2.09
N 0.64 -2.64 -1.55
H 1.37 -0.16 -1.12
C 0.25 1.62 -0.60
C -0.71 -0.61 -1.38
C -1.12 1.09 2.90
H 0.38 -2.95 -0.62
N -0.08 0.65 3.60
H -0.19 -1.65 -3.18
H -0.92 -0.86 -0.33
H -1.61 -0.12 -1.77
C 0.14 1.31 0.87
C -1.07 1.43 1.55
C -0.47 -1.89 -2.15
C 1.08 0.54 2.94
C 1.23 0.85 1.60
H 2.20 0.73 1.12
H 1.09 2.30 -0.76
H 0.63 0.65 -2.48
C 0.47 0.36 -1.44
H -2.05 1.18 3.45
H -0.65 2.13 -0.93

Structure: NCCCCc1ccncc1

30
C11H17NO
H 0.04 2.37 0.54
H -3.89 -2.46 1.38
C 1.10 2.28 -1.82
O 1.84 0.20 -1.13
H 3.42 2.16 -0.73
C -3.02 -2.26 0.78
H 0.25 1.81 -2.30
C 2.65 2.05 0.02
H -0.37 0.73 2.14
C -0.76 -1.75 -0.76
N 1.48 1.43 -0.66
H 2.98 1.36 0.78
C 0.30 1.35 0.26
C -1.85 -1.80 1.38
H -3.96 -2.82 -1.07
H -0.50 0.94 -0.36
H -1.82 -1.66 2.45
C -0.71 -1.54 0.62
C -3.06 -2.46 -0.60
C -1.92 -2.20 -1.36
C 0.54 -1.02 1.28
H 0.85 3.29 -1.49
H 0.66 -1.49 2.26
H 1.94 2.29 -2.49
H 0.13 -1.52 -1.35
H -1.95 -2.36 -2.43
H 1.37 0.82 2.05
H 2.38 3.01 0.45
H 1.41 -1.26 0.67
C 0.49 0.50 1.50

Structure: C[N+](C)([O-])CCCc1ccccc1

23
C7H13NOSi
H -2.34 -0.96 2.01
H 2.12 -0.32 0.75
N 0.64 -1.13 2.93
H -1.76 -3.16 0.09
C 0.27 1.26 -2.42
H 2.03 -0.99 -0.87
C -0.38 -1.44 2.48
H 2.91 0.51 -0.60
H -2.07 -2.65 2.44
H 0.23 0.34 -3.01
Si 0.48 0.91 -0.61
C -1.11 -1.26 -0.47
C 0.39 2.45 0.41
H -0.65 1.82 -2.61
H 1.19 3.14 0.14
C 2.03 -0.06 -0.30
H 0.50 2.20 1.47
H -0.56 2.95 0.28
C -1.66 -1.81 1.88
O -0.83 0.01 -0.09
H 1.10 1.86 -2.80
C -1.52 -2.16 0.42
H -1.00 -1.50 -1.52

Structure: C[Si](C)(C)O/C=C\CC#N

39
C11H19N7OS
N 1.45 -2.10 3.35
N 0.32 2.25 0.81
H -1.73 2.67 1.11
H -1.68 -3.01 -2.47
O -0.87 -0.78 3.51
S 1.22 -0.71 -2.76
N -1.16 1.09 2.26
H -2.09 1.05 2.64
H 1.99 1.02 -0.79
H 0.43 -2.67 -3.77
C 0.70 2.69 -0.54
C -0.93 -2.29 -2.12
N 3.41 -2.36 2.62
H -2.52 0.57 0.13
H 1.16 0.68 1.58
C 1.24 1.55 -1.38
N 0.85 -0.07 2.20
C 1.71 -1.08 2.52
C -1.59 1.02 -0.21
H -0.12 3.21 -1.05
H 0.60 -2.26 3.87
H -2.30 -0.63 -2.17
H 1.76 1.97 -2.24
H 0.51 2.99 1.48
C 0.22 0.54 -1.90
C -1.64 -1.13 -1.44
H -0.42 1.03 -2.65
C -0.42 0.02 2.69
H -0.30 -2.81 -1.40
H -0.70 -1.34 -4.05
H -2.28 -1.51 -0.65
H -0.08 -0.55 -0.08
C -1.05 1.81 0.98
N 2.93 -1.21 2.04
H 1.50 3.42 -0.41
N 2.54 -2.89 3.39
H -1.87 1.73 -0.99
C -0.09 -1.83 -3.29
C -0.70 -0.07 -0.84

Structure: O=C(Nc1nnn[nH]1)N[C@@H]1C[C@H]2CCCS[C@@H]2CCN1